# Reaction energies (computed, isolated molecules, 298.15 K, machine-learned potential, ±0.6 kcal/mol)

{"reaction": "C[N+](C)([O-])CCN + methane, C -> CC[N+](C)(C)[O-] + methylamine, CN", "type": "exchange of groups with methane", "delta_h_kcal_per_mol": 5.9}
{"reaction": "C[N+](C)([O-])CCOC(F)(F)F + methane, C -> CCOC(F)(F)F + C[N+](C)(C)[O-]", "type": "exchange of groups with methane", "delta_h_kcal_per_mol": 3.0}